Heats of reaction, computed (isolated molecules, 298.15 K, from a machine-learned potential, ±0.6 kcal/mol)

| reaction | heat of reaction (kcal/mol) |
| --- | --- |
| CS(=O)CC(=N)CF + methane (C) ⇌ CC(=N)CS(C)=O + fluoromethane (CF) | 4.5 |
| CCC=NCCl + hydrogen ([H][H]) ⇌ CCCNCCl | -25.7 |
| [N-]=[N+]=CC(N)=O + methane (C) ⇌ diazomethane (C=[N+]=[N-]) + acetamide (CC(N)=O) | 7.7 |
| O=C(O)C1CCCO1 + methylamine (CN) ⇌ CNC(=O)C1CCCO1 + water (O) | -9.5 |
| C=Cc1cn(CO)cn1 + hydrogen chloride (Cl) ⇌ OCn1cnc(CCCl)c1 | -12.9 |
| NCNNc1ccsc1 + chlorine (ClCl) ⇌ NC(Cl)NNc1ccsc1 + hydrogen chloride (Cl) | -35.1 |
| C=CCN=C(C)OC + hydrogen chloride (Cl) ⇌ COC(C)=NCC(C)Cl | -19.0 |
| O=C1OC(Cl)CC1S ⇌ O=C1OC=CC1S + hydrogen chloride (Cl) | 15.6 |
| C=CC(OC#N)C1CO1 + water (O) ⇌ C=CC(OC(N)=O)C1CO1 | -40.9 |
| C=CC=C(C)[N+](=O)[O-] + 3 hydrogen ([H][H]) ⇌ C=CC=C(C)N + 2 water (O) | -109.7 |
| C#CC(F)CS(C)=O + hydrogen ([H][H]) ⇌ C=CC(F)CS(C)=O | -44.0 |